**Calculated conformers (gas phase, atoms numbered as in the SMILES, hydrogens last, ±0.004 eV)**

C=C(C)CSCc1ccc(F)cc1:

conformer,shape,energy above the lowest (eV)
1,C1-C2-C4-S5 -115°; C2-C4-S5-C6 67°; C4-S5-C6-C7 64°; S5-C6-C7-C8 57°,0.000
2,C1-C2-C4-S5 15°; C2-C4-S5-C6 65°; C4-S5-C6-C7 52°; S5-C6-C7-C8 -108°,0.048
3,C1-C2-C4-S5 -112°; C2-C4-S5-C6 65°; C4-S5-C6-C7 178°; S5-C6-C7-C8 -87°,0.065
4,C1-C2-C4-S5 -123°; C2-C4-S5-C6 58°; C4-S5-C6-C7 -87°; S5-C6-C7-C8 -58°,0.071
5,C1-C2-C4-S5 -108°; C2-C4-S5-C6 -170°; C4-S5-C6-C7 -61°; S5-C6-C7-C8 -67°,0.104

C=C(C)CSCc1ccc(N)cc1:

conformer,shape,energy above the lowest (eV)
1,C1-C2-C4-S5 114°; C2-C4-S5-C6 -68°; C4-S5-C6-C7 -63°; S5-C6-C7-C8 -55°; C9-C10-N11-H25 -156°,0.000
2,C1-C2-C4-S5 -115°; C2-C4-S5-C6 69°; C4-S5-C6-C7 64°; S5-C6-C7-C8 -123°; C9-C10-N11-H25 156°,0.002
3,C1-C2-C4-S5 14°; C2-C4-S5-C6 66°; C4-S5-C6-C7 51°; S5-C6-C7-C8 -108°; C9-C10-N11-H25 -27°,0.045
4,C1-C2-C4-S5 -111°; C2-C4-S5-C6 66°; C4-S5-C6-C7 -179°; S5-C6-C7-C8 -88°; C9-C10-N11-H25 27°,0.065
5,C1-C2-C4-S5 -108°; C2-C4-S5-C6 -169°; C4-S5-C6-C7 -60°; S5-C6-C7-C8 -67°; C9-C10-N11-H25 157°,0.103